# Conformers of COC(=O)N1CC[C@]2(/C=N/O)CCC[C@@H]3CCCC[C@@]312, computed (gas phase, atoms numbered as in the SMILES, hydrogens last, from a machine-learned potential, ±0.4 kJ/mol)

conformer: shape, ΔE (kJ/mol)
- 1: C1-O2-C3-O4 -1°; O2-C3-N5-C6 0°; C7-C8-C9-N10 -2°; C9-N10-O11-H29 180°; C7 on C8 equatorial; C9 on C8 axial; C16 on C15 equatorial; C19 on C20 equatorial; N5 on C20 axial; C14 on C15 equatorial; N5 on C20 axial; C8 on C20 equatorial, 0.0
- 2: C1-O2-C3-O4 -1°; O2-C3-N5-C6 1°; C7-C8-C9-N10 -124°; C9-N10-O11-H29 180°; C7 on C8 equatorial; C9 on C8 axial; C16 on C15 equatorial; C19 on C20 equatorial; N5 on C20 axial; C14 on C15 equatorial; N5 on C20 axial; C8 on C20 equatorial, 1.3
- 3: C1-O2-C3-O4 -1°; O2-C3-N5-C6 180°; C7-C8-C9-N10 -1°; C9-N10-O11-H29 180°; C7 on C8 equatorial; C9 on C8 axial; C16 on C15 equatorial; C19 on C20 equatorial; N5 on C20 axial; C14 on C15 equatorial; N5 on C20 axial; C8 on C20 equatorial, 9.1